## Electron affinities of radicals (calculated, gas phase, 298.15 K, machine-learned potential, ±2 kJ/mol)

radical: anion, electron affinity (kJ/mol)
- [NH]c1ccccc1-c1ccccc1: [NH-]c1ccccc1-c1ccccc1, 178
- CN(C)C[N]C(=O)C(N)Cl: CN(C)C[N-]C(=O)C(N)Cl, 310
- [CH2]C(=O)CC(O)c1ccc(N)cc1: [CH2-]C(=O)CC(O)c1ccc(N)cc1, 231
- CC(=O)[CH]C(O)c1ccc(N)cc1: CC(=O)[CH-]C(O)c1ccc(N)cc1, 222
- CC(=O)CC([O])c1ccc(N)cc1: CC(=O)CC([O-])c1ccc(N)cc1, 255
- CC(=O)CC(O)c1ccc([NH])cc1: CC(=O)CC(O)c1ccc([NH-])cc1, 183
- [NH]Nc1ccc(Cl)cc1: [NH-]Nc1ccc(Cl)cc1, 77
- N[N]c1ccc(Cl)cc1: N[N-]c1ccc(Cl)cc1, 136
- C=Cc1ccc2nc(C[O])[nH]c2c1: C=Cc1ccc2nc(C[O-])[nH]c2c1, 274
- C=Cc1ccc2c(c1)[N]C(CO)=N2: C=Cc1ccc2nc(CO)[n-]c2c1, 342